## Bond lengths and angles of COc1ccc([C@H]2C(=O)NC(=O)[C@H]2N(C)C)cc1 (computed, gas phase, atoms numbered as in the SMILES, hydrogens last)

bond: length (Å)
C1-O2: 1.414
O2-C3: 1.359
C3:C4: 1.389
C4:C5: 1.397
C5:C6: 1.387
C6-C7: 1.507
C7-C8: 1.523
C8=O9: 1.205
C8-N10: 1.387
N10-C11: 1.381
C11=O12: 1.206
C11-C13: 1.533
C13-N14: 1.452
N14-C15: 1.456
N14-C16: 1.454
C6:C17: 1.400
C17:C18: 1.380
C18:C3: 1.398
C13-C7: 1.551

angle: value (degrees)
C1-O2-C3: 116.8
O2-C3-C4: 124.7
O2-C3-C18: 115.7
C4-C3-C18: 119.6
C3-C4-C5: 119.8
C4-C5-C6: 121.2
C5-C6-C7: 124.0
C5-C6-C17: 118.2
C7-C6-C17: 117.9
C6-C7-C8: 117.7
C6-C7-C13: 116.2
C8-C7-C13: 104.4
C7-C8-O9: 129.0
C7-C8-N10: 106.9